## Computed vibrations (isolated molecules, harmonic)

### ON[C@H]1CO[C@]2(NC[C@@H](O)C[C@@H]3CSC[C@H]3S)CCCC[C@H]2C1, C16H30N2O3S2

Harmonic vibrations (cm^-1): 10, 20, 36, 49, 60, 70, 95, 104, 128, 133, 139, 171, 183, 187, 198, 211, 227, 266, 279, 305, 310, 322, 338, 340, 349, 367, 383, 392, 442, 453, 466, 478, 482, 495, 524, 537, 540, 570, 577, 642, 643, 728, 745, 755, 774, 792, 818, 840, 863, 872, 880, 894, 905, 906, 913, 917, 918, 949, 964, 984, 997, 1014, 1025, 1040, 1046, 1053, 1073, 1075, 1088, 1095, 1112, 1115, 1116, 1126, 1141, 1144, 1154, 1164, 1183, 1197, 1202, 1218, 1222, 1232, 1248, 1255, 1257, 1274, 1286, 1290, 1295, 1302, 1313, 1323, 1328, 1329, 1340, 1355, 1366, 1368, 1375, 1378, 1380, 1391, 1392, 1392, 1403, 1406, 1413, 1428, 1470, 1476, 1485, 1491, 1495, 1495, 1499, 1501, 1505, 1507, 1513, 1516, 1532, 2703, 2974, 2992, 3002, 3010, 3010, 3015, 3019, 3023, 3032, 3033, 3041, 3053, 3065, 3071, 3074, 3075, 3080, 3083, 3086, 3087, 3088, 3094, 3108, 3126, 3156, 3465, 3519, 3732, 3839
Zero-point energy: 291.3 kcal/mol
Entropy at 298.15 K (vibrations below 60 cm^-1 counted as 60): 677.5 J/(mol K)
Rotational constants (GHz): 0.333, 0.103, 0.087

### ON[C@H]1CO[C@]2(NC[C@@H](O)C[C@@H]3CSC[C@@H]3S)CCCC[C@@H]2C1, C16H30N2O3S2

Harmonic vibrations (cm^-1): 15, 21, 35, 55, 66, 73, 101, 102, 126, 141, 144, 165, 176, 198, 205, 213, 238, 252, 261, 295, 309, 317, 348, 353, 359, 373, 393, 424, 454, 470, 476, 480, 504, 510, 527, 554, 592, 595, 608, 630, 651, 660, 722, 729, 731, 765, 782, 838, 852, 870, 881, 886, 893, 905, 915, 923, 927, 930, 964, 983, 996, 1007, 1016, 1022, 1041, 1049, 1062, 1078, 1098, 1113, 1114, 1116, 1128, 1132, 1143, 1149, 1158, 1164, 1176, 1185, 1194, 1214, 1219, 1230, 1238, 1253, 1260, 1276, 1281, 1290, 1294, 1295, 1304, 1310, 1314, 1326, 1336, 1340, 1358, 1368, 1370, 1375, 1376, 1381, 1387, 1394, 1398, 1400, 1413, 1420, 1465, 1477, 1486, 1487, 1489, 1493, 1494, 1494, 1504, 1507, 1516, 1524, 1528, 2670, 2991, 2998, 3022, 3029, 3037, 3037, 3038, 3045, 3046, 3049, 3053, 3054, 3058, 3064, 3074, 3076, 3078, 3084, 3090, 3094, 3098, 3106, 3122, 3130, 3134, 3448, 3560, 3678, 3840
Zero-point energy: 291.3 kcal/mol
Entropy at 298.15 K (vibrations below 60 cm^-1 counted as 60): 673.5 J/(mol K)
Rotational constants (GHz): 0.319, 0.108, 0.096

### ON[C@H]1CS[C@H]2CCCC[C@@H]12, C8H15NOS

Harmonic vibrations (cm^-1): 91, 120, 129, 167, 178, 264, 286, 320, 332, 362, 422, 462, 486, 513, 589, 652, 696, 779, 798, 846, 861, 884, 914, 927, 941, 956, 1004, 1039, 1064, 1067, 1091, 1110, 1125, 1143, 1168, 1174, 1236, 1243, 1251, 1270, 1300, 1319, 1334, 1343, 1352, 1358, 1375, 1393, 1395, 1401, 1412, 1485, 1488, 1494, 1500, 1501, 1507, 3016, 3017, 3027, 3035, 3040, 3049, 3054, 3065, 3073, 3076, 3080, 3090, 3139, 3473, 3836
Zero-point energy: 144.4 kcal/mol
Entropy at 298.15 K (vibrations below 60 cm^-1 counted as 60): 417.9 J/(mol K)
Rotational constants (GHz): 1.622, 0.724, 0.572

### ON[C@H]1CS[C@@H]2CCCC[C@@H]21, C8H15NOS

Harmonic vibrations (cm^-1): 77, 89, 125, 161, 194, 258, 297, 319, 337, 382, 424, 432, 488, 512, 542, 636, 751, 764, 815, 825, 868, 888, 908, 920, 936, 974, 1015, 1038, 1064, 1068, 1082, 1114, 1122, 1133, 1158, 1180, 1226, 1237, 1254, 1278, 1299, 1302, 1336, 1340, 1351, 1371, 1379, 1383, 1391, 1396, 1411, 1485, 1490, 1495, 1497, 1497, 1509, 2999, 3017, 3026, 3031, 3037, 3047, 3061, 3075, 3078, 3081, 3089, 3091, 3139, 3446, 3837
Zero-point energy: 144.2 kcal/mol
Entropy at 298.15 K (vibrations below 60 cm^-1 counted as 60): 422.0 J/(mol K)
Rotational constants (GHz): 1.222, 0.864, 0.578

### ON[C@H]1CSCN[C@H]1NNC(F)(F)F, C5H11F3N4OS

Harmonic vibrations (cm^-1): 38, 48, 68, 91, 131, 154, 184, 213, 266, 282, 296, 317, 338, 366, 422, 458, 477, 557, 587, 591, 636, 668, 693, 719, 747, 751, 824, 856, 893, 911, 925, 967, 973, 1031, 1066, 1088, 1124, 1137, 1167, 1174, 1212, 1229, 1259, 1262, 1266, 1291, 1326, 1340, 1352, 1367, 1392, 1402, 1465, 1467, 1484, 1498, 1502, 1557, 2971, 2974, 3050, 3077, 3117, 3130, 3460, 3490, 3514, 3526, 3840
Zero-point energy: 121.6 kcal/mol
Entropy at 298.15 K (vibrations below 60 cm^-1 counted as 60): 490.1 J/(mol K)
Rotational constants (GHz): 1.168, 0.294, 0.258